Relaxed molecules, calculated positions (Å). Atoms in the order of the SMILES, hydrogens last

C/N=C(\CCC(C)=O)NC(C)=O

26
C/N=C(\CCC(C)=O)NC(C)=O
C 3.000 -1.032 0.385
N 1.640 -1.423 0.717
C 0.728 -0.542 0.760
C 0.849 0.938 0.526
C -0.029 1.447 -0.611
C 0.353 0.916 -1.972
C -0.616 1.197 -3.090
O 1.385 0.306 -2.158
N -0.559 -1.066 1.032
C -1.635 -0.454 1.622
C -2.735 -1.410 2.017
O -1.715 0.743 1.824
H 3.417 -0.358 1.136
H 3.046 -0.545 -0.590
H 3.616 -1.926 0.359
H 1.890 1.162 0.308
H 0.560 1.457 1.437
H 0.043 2.538 -0.665
H -1.083 1.241 -0.419
H -1.533 0.631 -2.922
H -0.180 0.913 -4.042
H -0.888 2.253 -3.099
H -0.544 -2.074 1.043
H -2.822 -2.247 1.328
H -3.671 -0.863 2.062
H -2.516 -1.803 3.010

CS(=O)(=O)C(=O)/C=C/[C@@H](O)[SiH3]

21
CS(=O)(=O)C(=O)/C=C/[C@@H](O)[SiH3]
C -3.358 1.481 -1.192
S -1.664 1.000 -1.155
O -1.501 -0.198 -1.928
O -0.847 2.147 -1.439
C -1.439 0.571 0.627
O -2.402 0.687 1.343
C -0.119 0.123 1.055
C 0.931 0.006 0.229
C 2.270 -0.466 0.659
O 2.434 -0.546 2.067
Si 2.582 -2.224 -0.007
H -3.541 1.753 -2.230
H -3.505 2.332 -0.535
H -3.977 0.642 -0.893
H -0.042 -0.123 2.106
H 0.832 0.238 -0.825
H 3.029 0.184 0.205
H 2.344 0.336 2.437
H 2.439 -2.188 -1.474
H 3.948 -2.627 0.364
H 1.586 -3.128 0.588

O=C(OC[SiH3])OCBr

15
O=C(OC[SiH3])OCBr
O 1.393 -0.471 -1.008
C 0.570 0.319 -0.642
O -0.298 0.167 0.350
C -0.190 -1.097 1.040
Si -1.531 -1.141 2.360
O 0.368 1.546 -1.167
C 1.146 1.833 -2.294
Br 0.329 1.139 -3.914
H -0.299 -1.909 0.321
H 0.808 -1.185 1.474
H -2.859 -1.088 1.728
H -1.362 0.002 3.274
H -1.373 -2.407 3.101
H 2.128 1.383 -2.230
H 1.168 2.908 -2.396